Enthalpies of homolysis (calculated, gas phase, 298.15 K, some bonds left out, machine-learned potential, ±0.02 eV):

NC(=O)CNCS:

| bond | radicals formed | enthalpy of homolysis (eV) |
| --- | --- | --- |
| C-N | [NH2] + O=[C]CNCS | 4.364 |
| C-C | N[C]=O + [CH2]NCS | 3.515 |
| C-N | [CH2]C(N)=O + [NH]CS | 3.541 |
| C-N | [NH]CC(N)=O + [CH2]S | 3.359 |
| C-S | [CH2]NCC(N)=O + [SH] | 3.009 |
| N-H | [NH]C(=O)CNCS + [H] | 4.957 |
| C-H | NC(=O)[CH]NCS + [H] | 3.775 |
| N-H | NC(=O)C[N]CS + [H] | 4.132 |
| C-H | NC(=O)CN[CH]S + [H] | 3.971 |
| S-H | NC(=O)CNC[S] + [H] | 3.781 |

CO[SiH2]C(F)(F)F:

| bond | radicals formed | enthalpy of homolysis (eV) |
| --- | --- | --- |
| C-O | [CH3] + [O][SiH2]C(F)(F)F | 4.180 |
| O-Si | C[O] + FC(F)(F)[SiH2] | 5.015 |
| C-Si | CO[SiH2] + F[C](F)F | 3.848 |
| C-F | CO[SiH2][C](F)F + [F] | 5.160 |
| C-H | [CH2]O[SiH2]C(F)(F)F + [H] | 4.255 |
| Si-H | CO[SiH]C(F)(F)F + [H] | 4.087 |

O=C(O)C(CO)NBr:

| bond | radicals formed | enthalpy of homolysis (eV) |
| --- | --- | --- |
| C-O | O=[C]C(CO)NBr + [OH] | 4.775 |
| C-O | [CH2]C(NBr)C(=O)O + [OH] | 4.178 |
| C-N | O=C(O)[CH]CO + [NH]Br | 3.100 |
| Br-N | [NH]C(CO)C(=O)O + [Br] | 2.159 |
| C-H | O=C(O)C([CH]O)NBr + [H] | 4.159 |
| O-H | [O]CC(NBr)C(=O)O + [H] | 4.685 |
| N-H | O=C(O)C(CO)[N]Br + [H] | 4.051 |

O=C(O)CCCCCCc1ccccc1:

| bond | radicals formed | enthalpy of homolysis (eV) |
| --- | --- | --- |
| C-O | O=[C]CCCCCCc1ccccc1 + [OH] | 4.754 |
| C-C | O=[C]O + [CH2]CCCCCc1ccccc1 | 4.055 |
| C-C | [CH2]C(=O)O + [CH2]CCCCc1ccccc1 | 3.747 |
| C-C | [CH2]CC(=O)O + [CH2]CCCc1ccccc1 | 3.878 |
| C-C | [CH2]CCC(=O)O + [CH2]CCc1ccccc1 | 3.882 |
| C-C | [CH2]CCCC(=O)O + [CH2]Cc1ccccc1 | 3.896 |
| C-C | [CH2]CCCCC(=O)O + [CH2]c1ccccc1 | 3.365 |
| C-C | [CH2]CCCCCC(=O)O + [c]1ccccc1 | 4.479 |
| O-H | [O]C(=O)CCCCCCc1ccccc1 + [H] | 4.741 |
| C-H | O=C(O)[CH]CCCCCc1ccccc1 + [H] | 4.076 |
| C-H | O=C(O)C[CH]CCCCc1ccccc1 + [H] | 4.318 |
| C-H | O=C(O)CC[CH]CCCc1ccccc1 + [H] | 4.233 |
| C-H | O=C(O)CCC[CH]CCc1ccccc1 + [H] | 4.283 |
| C-H | O=C(O)CCCC[CH]Cc1ccccc1 + [H] | 4.251 |
| C-H | O=C(O)CCCCC[CH]c1ccccc1 + [H] | 3.851 |
| C-H | O=C(O)CCCCCCc1[c]cccc1 + [H] | 4.888 |
| C-H | O=C(O)CCCCCCc1c[c]ccc1 + [H] | 4.869 |
| C-H | O=C(O)CCCCCCc1cc[c]cc1 + [H] | 4.890 |